# Conformers, computed (gas phase, atoms numbered as in the SMILES, hydrogens last, ±0.004 eV)

## C=C[C@H](C[C@H](C=C)SC)c1ccc(N)cc1

conformer: shape | relative energy (eV)
1: C1-C2-C3-C4 3°; C2-C3-C4-C5 178°; C3-C4-C5-C6 -67°; C4-C5-C6-C7 -18°; C4-C5-S8-C9 63° | 0.000
2: C1-C2-C3-C4 2°; C2-C3-C4-C5 175°; C3-C4-C5-C6 -69°; C4-C5-C6-C7 123°; C4-C5-S8-C9 -70° | 0.015
3: C1-C2-C3-C4 122°; C2-C3-C4-C5 55°; C3-C4-C5-C6 178°; C4-C5-C6-C7 126°; C4-C5-S8-C9 -175° | 0.024
4: C1-C2-C3-C4 3°; C2-C3-C4-C5 177°; C3-C4-C5-C6 -71°; C4-C5-C6-C7 -14°; C4-C5-S8-C9 -76° | 0.030
5: C1-C2-C3-C4 132°; C2-C3-C4-C5 167°; C3-C4-C5-C6 73°; C4-C5-C6-C7 122°; C4-C5-S8-C9 -164° | 0.033

## C[C@@H](O)C(=O)O

1: C1-C2-O3-H11 123°; C1-C2-C4-O5 -119°; C2-C4-O6-H12 180°; hydrogen bond O3-H···O5 2.06 Å | 0.000
2: C1-C2-O3-H11 167°; C1-C2-C4-O5 34°; C2-C4-O6-H12 -177° | 0.100
3: C1-C2-O3-H11 -149°; C1-C2-C4-O5 73°; C2-C4-O6-H12 -3°; hydrogen bond O6-H···O3 1.97 Å | 0.126
4: C1-C2-O3-H11 123°; C1-C2-C4-O5 -118°; C2-C4-O6-H12 0°; hydrogen bond O3-H···O5 2.03 Å | 0.201

## CC(=O)NNC(=S)NCF

1: C1-C2-N4-N5 174°; C2-N4-N5-C6 -155°; N4-N5-C6-S7 -2°; N5-C6-N8-C9 5°; C6-N8-C9-F10 -72° | 0.000
2: C1-C2-N4-N5 -17°; C2-N4-N5-C6 91°; N4-N5-C6-S7 -166°; N5-C6-N8-C9 -170°; C6-N8-C9-F10 87° | 0.008
3: C1-C2-N4-N5 -174°; C2-N4-N5-C6 148°; N4-N5-C6-S7 8°; N5-C6-N8-C9 -166°; C6-N8-C9-F10 82° | 0.038
4: C1-C2-N4-N5 -174°; C2-N4-N5-C6 148°; N4-N5-C6-S7 7°; N5-C6-N8-C9 169°; C6-N8-C9-F10 -85° | 0.044
5: C1-C2-N4-N5 -15°; C2-N4-N5-C6 113°; N4-N5-C6-S7 171°; N5-C6-N8-C9 -180°; C6-N8-C9-F10 -173° | 0.138